# Isomers (computed, gas phase, 298.15 K, ±0.3 kcal/mol)

## C12H18O

{"isomer": "C#C[C@@H]1CCC(=O)[C@@H](C(C)(C)C)C1", "delta_h_relative_to_the_lowest_isomer_listed_kcal_per_mol": 0.0}
{"isomer": "C#C[C@@H]1CCC(=O)[C@H](C(C)(C)C)C1", "delta_h_relative_to_the_lowest_isomer_listed_kcal_per_mol": 0.4}

## C16H25NO4

{"isomer": "C#C[C@@H]1C[C@]23OCCCC[C@@]2(OCC)O[C@@H]3N[C@@H]1OCC", "delta_h_relative_to_the_lowest_isomer_listed_kcal_per_mol": 0.0}
{"isomer": "C#C[C@@H]1C[C@@]23OCCCC[C@]2(OCC)O[C@H]3N[C@H]1OCC", "delta_h_relative_to_the_lowest_isomer_listed_kcal_per_mol": 1.5}
{"isomer": "C#C[C@@H]1C[C@@]23OCCCC[C@@]2(OCC)O[C@H]3N[C@@H]1OCC", "delta_h_relative_to_the_lowest_isomer_listed_kcal_per_mol": 8.2}
{"isomer": "C#C[C@@H]1C[C@@]23OCCCC[C@@]2(OCC)O[C@@H]3N[C@H]1OCC", "delta_h_relative_to_the_lowest_isomer_listed_kcal_per_mol": 42.4}

## C13H22N2O3S

{"isomer": "O=S(=O)(N[C@@]12CCC[C@@H]1C2)[C@H]1CNC[C@H]2CC[C@]21O", "delta_h_relative_to_the_lowest_isomer_listed_kcal_per_mol": 0.0}
{"isomer": "O=S(=O)(N[C@@]12CCC[C@@H]1C2)[C@H]1CNC[C@H]2CC[C@@]21O", "delta_h_relative_to_the_lowest_isomer_listed_kcal_per_mol": 7.4}
{"isomer": "O=S(=O)(N[C@@]12CCC[C@@H]1C2)[C@@H]1CNC[C@@H]2CC[C@]21O", "delta_h_relative_to_the_lowest_isomer_listed_kcal_per_mol": 8.6}
{"isomer": "O=S(=O)(N[C@@]12CCC[C@@H]1C2)[C@H]1CNC[C@@H]2CC[C@]21O", "delta_h_relative_to_the_lowest_isomer_listed_kcal_per_mol": 11.9}

## C6H11BO5

{"isomer": "CC(=O)O[C@@H](C[C@H]1CO1)B(O)O", "delta_h_relative_to_the_lowest_isomer_listed_kcal_per_mol": 0.0}
{"isomer": "CC(=O)O[C@@H](C[C@@H]1CO1)B(O)O", "delta_h_relative_to_the_lowest_isomer_listed_kcal_per_mol": 1.1}